## Computed geometry (gas phase, Å, at the energy minimum)

### C[C@H](OC(F)(F)F)O[C@@]12CCS[C@H]1CCN2, C9H14F3NO2S

30
C[C@H](OC(F)(F)F)O[C@@]12CCS[C@H]1CCN2
S -0.9220 -2.2196 1.8992
N 1.0588 1.0237 1.1412
C 1.8464 -1.2036 1.7206
C -0.3075 2.1551 -2.2781
H 0.2798 -0.4521 2.9497
H 2.3791 -1.6074 2.5775
H -0.5929 -0.6683 -3.5205
H -2.4418 -1.3107 0.2620
H -1.8942 1.0422 0.4574
H -1.3980 0.2266 -1.3329
F 0.5225 3.1272 -2.6138
F -1.0425 1.8396 -3.3528
C -1.4309 0.3866 1.1920
C 2.3055 0.2397 1.3732
C -2.1312 -0.9818 1.2526
C 0.3724 -0.9675 1.9939
H 1.9768 -1.8703 0.8723
H 2.9474 0.2371 0.4920
H -0.7653 -1.9824 -2.3378
H -1.4786 0.8898 2.1557
O 0.1810 -0.6313 -0.3423
H 0.8393 -1.3300 -2.7056
O 0.4011 1.1282 -1.8095
H 2.8582 0.6895 2.1961
F -1.1685 2.6459 -1.3695
C 0.0253 0.0622 0.9305
H -3.0043 -0.9574 1.8988
H 1.1577 1.6545 0.3600
C -0.3611 -0.0852 -1.4719
C -0.2125 -1.0803 -2.5900

Rotational constants (GHz): 0.856, 0.318, 0.291

### C[C@H](OC(F)(F)F)[P@@](CCO)c1nnnn1C(N)=O, C7H11F3N5O3P

30
C[C@H](OC(F)(F)F)[P@@](CCO)c1nnnn1C(N)=O
H -4.8578 -0.4958 0.6100
H 1.3799 3.1252 0.0258
F 0.4737 -2.5654 -2.5589
N -1.5395 1.9437 -2.0799
H 2.4749 -1.6571 1.3894
N -2.5404 1.3713 -1.5253
F -0.0756 -3.6009 -0.7481
C 1.9588 1.0571 0.2427
C 0.0093 -2.4007 -1.3359
C 2.2064 2.5465 0.4425
C -0.7365 1.0029 -0.3171
H 1.2326 -1.7870 2.6460
H -4.4694 0.5026 -0.7741
C 0.4578 -1.3093 0.7025
H 2.7647 0.5005 0.7248
F -1.2514 -1.9407 -1.4270
O 3.4393 2.9481 -0.1294
C 1.4635 -1.9977 1.6028
H 1.9513 0.8065 -0.8176
O 0.8148 -1.5602 -0.6827
N -0.4000 1.7379 -1.3591
H 1.4221 -3.0730 1.4444
P 0.3899 0.5181 1.0366
H 3.3442 2.9189 -1.0834
H -0.5446 -1.6873 0.8923
N -4.2018 0.0430 0.0777
C -2.9208 0.0268 0.4665
O -2.4544 -0.5246 1.4332
N -2.0717 0.7758 -0.4033
H 2.2808 2.7746 1.5046

Rotational constants (GHz): 0.375, 0.319, 0.237

### C[C@H](O[C@H](O)c1ccc(/C=N/c2cnc[nH]2)cc1CN)N(C)C, C16H23N5O2

46
C[C@H](O[C@H](O)c1ccc(/C=N/c2cnc[nH]2)cc1CN)N(C)C
O 1.6125 3.2629 -0.6377
N -0.8400 3.4760 0.5748
H 1.3635 -2.4834 0.1558
H -2.2673 2.2145 -0.2831
H -0.2193 -6.3195 -0.4004
C 1.2455 0.8733 -0.3471
H 1.3955 0.6556 2.8162
C -0.5492 -5.0421 -2.0486
C 0.2662 -1.5297 -1.4097
C -0.7022 4.8241 1.1156
H 0.3230 4.9753 1.4454
C -0.0496 -0.3138 -2.0114
H -0.2941 3.4063 3.3937
H -0.6715 1.4873 1.0497
C -2.2086 3.2052 0.1657
C 1.5904 -0.3521 0.2580
N -0.0457 -3.9095 -1.4358
C -1.0671 -7.1804 -2.1503
C 1.7330 2.1894 0.2381
H 3.2586 0.2991 1.4570
H -0.6719 -0.2969 -2.8973
H -1.2067 -4.7284 -4.1372
H -1.8472 2.6575 2.9791
H 0.9858 -0.9226 2.8148
H 2.9482 -1.4200 1.4902
C -0.3231 2.4357 1.4701
C -1.0687 -5.3676 -3.2829
C -0.7649 2.5498 2.9166
H 0.2206 1.8120 -1.9705
H -2.9225 3.2577 0.9978
H -1.1894 -8.2013 -1.8342
H -0.4825 1.6540 3.4656
H -2.5087 3.9405 -0.5790
H 0.6696 3.5037 -0.5956
N 1.7694 -0.2833 2.7688
H -0.8611 -2.6664 -2.8846
H 2.7875 2.1135 0.4938
C 1.0971 -1.5317 -0.2859
N -0.5494 -6.2225 -1.3434
C 0.4443 0.8735 -1.4847
H -1.3827 5.0145 1.9531
O 1.0920 2.4600 1.4883
C -0.2615 -2.7685 -1.9763
N -1.3881 -6.7009 -3.3315
H -0.9226 5.5428 0.3279
C 2.4630 -0.4440 1.4911

Rotational constants (GHz): 0.559, 0.102, 0.097

### C[C@H](O[C@H](O)c1ccc(/C=N\c2cnc[nH]2)cc1CN)N(C)C, C16H23N5O2

46
C[C@H](O[C@H](O)c1ccc(/C=N\c2cnc[nH]2)cc1CN)N(C)C
H -0.6147 2.3612 2.5365
C -3.0514 -0.9524 4.4319
C -0.7134 -0.9905 2.1242
H 4.4828 -0.9314 -2.3371
H 3.6946 -2.3844 -1.7064
O -0.8957 0.4455 -2.2759
C -0.2728 1.3689 0.6734
C 2.9995 1.2424 -3.2322
H 3.6777 1.3678 -2.3902
H -5.2066 -2.0385 2.2807
H -3.1359 -0.5907 2.3235
H -1.1109 1.3534 -1.9791
H 3.3490 -0.8147 -0.9720
H -0.9898 3.7741 -1.5129
C -4.6322 -1.8228 3.1651
H 3.5112 -1.3586 -4.6207
C -3.9201 -1.7240 5.1684
H 3.5765 0.9500 -4.1091
H 1.1771 0.1995 -3.6965
H -2.0278 3.0582 -0.4839
C 1.9420 0.2013 -2.9157
N -1.1629 2.9236 -0.9927
C 3.5492 -1.3247 -1.9118
C 2.6489 -1.7854 -4.0872
C -0.5695 1.4022 2.0326
O 1.3520 0.6038 -1.6890
C 0.1122 -0.0370 -1.4450
H 2.8407 -2.8480 -3.9444
C -0.8145 0.2401 2.7688
C -1.0855 0.3430 4.2228
H 0.0478 3.4695 0.6905
N -4.8904 -2.2724 4.3727
N 2.4102 -1.1680 -2.7985
N -2.0004 -0.2095 4.9280
H -0.8669 -1.9055 2.6805
H 0.8586 2.6202 -0.6326
H 0.2201 -1.0962 -1.6776
H 1.7665 -1.6782 -4.7164
H 2.5230 2.1991 -3.4363
H -0.3177 -1.9960 0.2761
C -0.4058 -1.0370 0.7696
C -0.0585 2.6736 -0.0509
H -3.8770 -1.8990 6.2287
H -0.3898 0.9698 4.7765
C -0.1939 0.1219 0.0281
N -3.5357 -1.0244 3.1355

Rotational constants (GHz): 0.528, 0.112, 0.106

### C[C@H](O[C@@H](O)c1ccc(/C=N/c2cnc[nH]2)cc1CN)N(C)C, C16H23N5O2

46
C[C@H](O[C@@H](O)c1ccc(/C=N/c2cnc[nH]2)cc1CN)N(C)C
H 3.9737 -4.0302 -0.7739
C -4.5148 4.8795 3.2998
O 2.5125 -0.6541 1.1012
N 3.9392 -1.9468 -0.9306
N -3.2170 3.0828 2.2142
H 3.0224 -0.7627 -3.3760
H -3.7585 5.3134 3.9295
H -0.7831 2.3084 2.5524
H 5.1949 -0.9370 -2.3313
C 0.2909 0.7673 1.5003
C -6.4216 4.5914 2.3944
C -0.9327 -0.4168 -0.2181
H 1.6933 -1.9112 -3.5302
H -4.0715 1.8937 0.7268
H -0.3343 -1.2399 -2.0911
C 4.6251 -3.2171 -1.0908
N -0.8183 -2.8012 -0.8124
H 5.6385 -0.7803 -0.6252
H 4.2327 0.0948 -1.2444
C 4.7970 -0.8322 -1.3147
H 1.2103 0.9068 2.0471
H 1.2461 -2.1048 0.3853
H -2.9571 0.2213 -0.4738
C 0.2526 -0.2122 0.5078
H -7.4575 4.6750 2.1139
C -0.8175 1.5496 1.7843
C 2.6393 -1.9322 -1.6091
H -0.9673 -3.4733 -1.5540
N -5.8010 5.3574 3.2590
H 3.3609 -2.4928 -3.5677
C -2.0385 0.3735 0.0827
H 3.2705 -1.1793 0.8001
H 4.9432 -3.4053 -2.1250
O 1.8483 -0.8732 -1.1173
N -5.6030 3.6426 1.8654
H -5.8712 2.9393 1.2035
C -4.3572 3.8150 2.4470
C -3.1978 2.1505 1.3366
C 1.4817 -1.0462 0.2439
H 2.1605 -2.8840 -1.3523
C -2.0003 1.3567 1.0723
C -1.0684 -1.4447 -1.3137
C 2.6886 -1.7647 -3.1155
H -2.0635 -1.3307 -1.7561
H 5.5140 -3.2238 -0.4620
H -1.4843 -3.0224 -0.0824

Rotational constants (GHz): 0.813, 0.082, 0.078